A relaxed molecule: calculated positions (Å); atoms in the order of the SMILES, hydrogens last

**O=C(O)[C@@H]1CN([N+](=O)[O-])CCO1**

| atom | x (Å) | y (Å) | z (Å) |
| --- | --- | --- | --- |
| O1 | -0.874 | -0.399 | 3.225 |
| C2 | -0.728 | 0.495 | 2.443 |
| O3 | -0.552 | 1.765 | 2.813 |
| C4 | -0.739 | 0.249 | 0.940 |
| C5 | 0.255 | -0.843 | 0.589 |
| N6 | 0.257 | -0.978 | -0.864 |
| N7 | 1.001 | -2.072 | -1.323 |
| O8 | 1.150 | -2.998 | -0.551 |
| O9 | 1.397 | -2.020 | -2.474 |
| C10 | 0.527 | 0.260 | -1.587 |
| C11 | -0.483 | 1.290 | -1.131 |
| O12 | -0.432 | 1.462 | 0.278 |
| H13 | -0.442 | 2.295 | 2.011 |
| H14 | -1.747 | -0.078 | 0.663 |
| H15 | -0.053 | -1.776 | 1.045 |
| H16 | 1.252 | -0.577 | 0.959 |
| H17 | 0.417 | 0.077 | -2.651 |
| H18 | 1.545 | 0.610 | -1.389 |
| H19 | -0.260 | 2.258 | -1.572 |
| H20 | -1.490 | 0.983 | -1.423 |

Bonds of each atom but hydrogen, with their lengths:
O1: C2 1.197
C2: O1 1.197, O3 1.334, C4 1.523
O3: C2 1.334, H13 0.968
C4: C2 1.523, C5 1.518, O12 1.416, H14 1.095
C5: C4 1.518, N6 1.459, H15 1.083, H16 1.096
N6: C5 1.459, N7 1.400, C10 1.459
N7: N6 1.400, O8 1.215, O9 1.218
O8: N7 1.215
O9: N7 1.218
C10: N6 1.459, C11 1.513, H17 1.085, H18 1.095
C11: C10 1.513, O12 1.420, H19 1.087, H20 1.093
O12: C4 1.416, C11 1.420